Electron affinities of radicals (computed, isolated molecules, 298.15 K, ±2 kJ/mol)

radical: anion | electron affinity (kJ/mol)
CP(C)C=CC([NH])=O: CP(C)C=CC([NH-])=O | 295.4
NC(=O)C1=C[N]C(Cc2ccccc2)=N1: NC(=O)c1c[n-]c(Cc2ccccc2)n1 | 306.2